Calculated positions (Å) and forces (eV/Å, ±0.009), a distorted molecule. Atoms in the order of the SMILES, hydrogens last

# C#Cc1cc(-c2ccc([N+](=O)[O-])cc2)on1

Energy above the relaxed shape: 3.993 eV

C1: at (3.243, 4.858, -0.740); force (0.010, 0.014, 0.001)
C2: at (2.423, 4.039, -0.410); force (0.000, -0.007, -0.010)
C3: at (1.479, 3.036, -0.055); force (-0.007, -0.020, 0.006)
C4: at (1.443, 1.685, -0.493); force (0.051, 0.026, -0.035)
C5: at (0.355, 1.171, 0.139); force (-0.031, -0.036, 0.024)
C6: at (-0.269, -0.146, 0.152); force (0.204, 0.037, -0.153)
C7: at (0.272, -1.180, -0.617); force (0.287, 0.008, -0.213)
C8: at (-0.310, -2.436, -0.615); force (0.900, 1.857, -0.033)
C9: at (-1.439, -2.640, 0.164); force (3.445, 1.674, -1.984)
N10: at (-1.766, -3.924, -0.038); force (-14.131, 8.780, 13.485)
O11: at (-1.548, -4.838, -0.515); force (6.826, -13.300, -9.639)
O12: at (-3.067, -4.119, 0.853); force (3.093, 1.307, -1.825)
C13: at (-1.999, -1.635, 0.936); force (-0.648, 0.101, 0.522)
C14: at (-1.407, -0.381, 0.927); force (-0.108, -0.402, -0.063)
O15: at (-0.219, 2.128, 0.895); force (-0.013, -0.007, 0.009)
N16: at (0.492, 3.308, 0.774); force (-0.006, -0.016, -0.005)
H17: at (3.957, 5.593, -1.020); force (0.002, -0.001, -0.001)
H18: at (2.125, 1.201, -1.166); force (-0.007, 0.004, 0.007)
H19: at (1.151, -1.003, -1.220); force (0.017, 0.065, 0.012)
H20: at (0.088, -3.249, -1.200); force (0.080, 0.009, -0.053)
H21: at (-2.879, -1.841, 1.525); force (0.062, -0.044, -0.058)
H22: at (-1.825, 0.419, 1.520); force (-0.026, -0.048, 0.006)

Bond to hydrogen, length, relaxed length, force on H away from its neighbour:
C1–H17 1.062 1.062 0.001
C4–H18 1.073 1.073 -0.011
C7–H19 1.081 1.081 0.018
C8–H20 1.078 1.078 0.052
C13–H21 1.079 1.079 -0.074
C14–H22 1.080 1.080 -0.022